Calculated bond lengths and angles of CC(=O)O/N=C/C=C\[S@](C)=O (gas phase, atoms numbered as in the SMILES, hydrogens last):

{"bond": "C1-C2", "length_angstrom": 1.500}
{"bond": "C2=O3", "length_angstrom": 1.193}
{"bond": "C2-O4", "length_angstrom": 1.375}
{"bond": "O4-N5", "length_angstrom": 1.406}
{"bond": "N5=C6", "length_angstrom": 1.282}
{"bond": "C6-C7", "length_angstrom": 1.454}
{"bond": "C7=C8", "length_angstrom": 1.340}
{"bond": "C8-S9", "length_angstrom": 1.770}
{"bond": "S9-C10", "length_angstrom": 1.800}
{"bond": "S9=O11", "length_angstrom": 1.480}
{"bond": "C1-H12", "length_angstrom": 1.088}
{"bond": "C1-H13", "length_angstrom": 1.088}
{"bond": "C1-H14", "length_angstrom": 1.084}
{"bond": "C6-H15", "length_angstrom": 1.082}
{"bond": "C7-H16", "length_angstrom": 1.083}
{"bond": "C8-H17", "length_angstrom": 1.084}
{"bond": "C10-H18", "length_angstrom": 1.088}
{"bond": "C10-H19", "length_angstrom": 1.087}
{"bond": "C10-H20", "length_angstrom": 1.087}

{"angle": "C1-C2-O3", "value_degrees": 126.8}
{"angle": "C1-C2-O4", "value_degrees": 108.4}
{"angle": "O3-C2-O4", "value_degrees": 124.8}
{"angle": "C2-O4-N5", "value_degrees": 112.7}
{"angle": "O4-N5-C6", "value_degrees": 108.7}
{"angle": "N5-C6-C7", "value_degrees": 115.3}
{"angle": "C6-C7-C8", "value_degrees": 127.3}
{"angle": "C7-C8-S9", "value_degrees": 127.3}
{"angle": "C8-S9-C10", "value_degrees": 95.4}
{"angle": "C8-S9-O11", "value_degrees": 110.1}
{"angle": "C10-S9-O11", "value_degrees": 106.6}